Torsional profiles (calculated, isolated molecules, the rest relaxed at each angle, atoms numbered as in the SMILES, hydrogens last, machine-learned potential, ±0.1 kcal/mol)

COc1c[nH]c2ccccc12:

C1-O2-C3-C4 angle (degrees): torsional energy (kcal/mol)
- 0: 0.0
- 15: 0.3
- 30: 1.1
- 45: 2.0
- 60: 2.6
- 75: 2.6
- 90: 2.2
- 105: 2.0
- 120: 2.1
- 135: 2.7
- 150: 3.1
- 165: 3.3
- 180: 3.4
- 195: 3.3
- 210: 3.1
- 225: 2.7
- 240: 2.1
- 255: 2.0
- 270: 2.2
- 285: 2.6
- 300: 2.6
- 315: 2.0
- 330: 1.1
- 345: 0.3

O/C=C/F:

H5-O1-C2-C3 angle (degrees): torsional energy (kcal/mol)
- 0: 0.0
- 15: 0.2
- 30: 0.7
- 45: 1.4
- 60: 1.9
- 75: 2.1
- 90: 2.0
- 105: 1.6
- 120: 1.1
- 135: 0.7
- 150: 0.5
- 165: 0.4
- 180: 0.5
- 195: 0.4
- 210: 0.5
- 225: 0.7
- 240: 1.1
- 255: 1.6
- 270: 2.0
- 285: 2.1
- 300: 1.9
- 315: 1.4
- 330: 0.7
- 345: 0.2